# Vibrations of C[C@@H]1[C@@H]2CCC[C@H]2N(C[C@H](O)F)[C@@H]1Br, C10H17BrFNO, computed (gas phase, harmonic)

Harmonic vibrations (cm^-1): 36, 47, 85, 106, 114, 147, 168, 188, 215, 236, 282, 310, 382, 395, 439, 486, 516, 527, 539, 589, 614, 622, 699, 758, 788, 829, 840, 896, 905, 926, 951, 958, 988, 1004, 1017, 1031, 1066, 1087, 1118, 1147, 1168, 1176, 1182, 1195, 1211, 1226, 1240, 1264, 1272, 1287, 1309, 1318, 1323, 1330, 1344, 1365, 1370, 1384, 1392, 1398, 1404, 1421, 1424, 1478, 1485, 1493, 1499, 1503, 1507, 1522, 2945, 3014, 3045, 3046, 3052, 3060, 3069, 3075, 3103, 3110, 3117, 3120, 3121, 3137, 3138, 3145, 3689
Zero-point energy: 703 kJ/mol
Entropy at 298.15 K (vibrations below 60 cm^-1 counted as 60): 495.3 J/(mol K)
Rotational constants (GHz): 0.603, 0.441, 0.301